# Tautomers, calculated (gas phase, 298.15 K, ±0.014 to 0.03 eV)

tautomer A: tautomer B; ΔH (A to B) (eV); ΔG (A to B) (eV)
NCCNC(=O)OC[N+](=O)[O-]: NCCN=C(O)OC[N+](=O)[O-]; 0.898; 0.927
NCCNC(=O)OC[N+](=O)[O-]: NCCNC(=O)OC=[N+]([O-])O; 0.723; 0.691
NCCNC(=O)OC[N+](=O)[O-]: NCCN=C(O)OC=[N+]([O-])O; 1.465; 1.516
CCC(N=O)[N+](=O)[O-]: CCC(=NO)[N+](=O)[O-]; -0.606; -0.577
O=CC1CNCCO1: OC=C1CNCCO1; 0.249; 0.265
COCC(=O)C=C(O)CF: COC=C(O)CC(O)=CF; 0.869; 0.848
COCC(=O)C=C(O)CF: COC=C(O)C=C(O)CF; 0.560; 0.542
COCC(=O)C=C(O)CF: COCC(O)=CC(=O)CF; 0.070; 0.081
COCC(=O)C=C(O)CF: COCC(=O)CC(O)=CF; 0.596; 0.580
CC(=O)Nc1ccc(C(C)=O)o1: C=C(O)N=C1C=CC(C(C)=O)O1; 1.302; 1.358
CC(=O)Nc1ccc(C(C)=O)o1: C=C(O)N=C1C=CC(=C(C)O)O1; 1.343; 1.411
CC(=O)Nc1ccc(C(C)=O)o1: C=C(O)N=C1CC=C(C(C)=O)O1; 1.341; 1.380
CC(=O)Nc1ccc(C(C)=O)o1: CC(=O)N=C1CC=C(C(C)=O)O1; 0.569; 0.592
CC(=O)c1cccnc1N[N+](=O)[O-]: C=C(O)c1cccnc1N[N+](=O)[O-]; 0.485; 0.511
CC(=O)c1cccnc1N[N+](=O)[O-]: CC(=O)C1=CCC=NC1=N[N+](=O)[O-]; 1.056; 1.025
CC(=O)c1cccnc1N[N+](=O)[O-]: C=C(O)c1ccc[nH]c1=N[N+](=O)[O-]; 0.446; 0.489
CC(=O)c1cccnc1N[N+](=O)[O-]: C=C(O)C1=CCC=NC1=N[N+](=O)[O-]; 1.494; 1.492
CNc1nnc(C(F)(F)OC)c(N)c1C#N: CN=c1[nH]nc(C(F)(F)OC)c(N)c1C#N; 0.447; 0.479
CNc1nnc(C(F)(F)OC)c(N)c1C#N: CNc1[nH]nc(C(F)(F)OC)c(=N)c1C#N; 0.693; 0.699
CC(=O)C(O)CCl: CC(O)=C(O)CCl; 0.341; 0.336
CC(=O)C(O)CCl: CC(O)C(=O)CCl; 0.144; 0.136
CC(=O)C(O)CCl: CC(O)C(O)=CCl; 0.481; 0.492
CC(=O)C(O)CCl: C=C(O)C(O)CCl; 0.498; 0.513
CCN1CC(C(N)=O)CC1=O: CCN1CC(C(N)=O)C=C1O; 1.154; 1.199
CCN1CC(C(N)=O)CC1=O: CCN1CC(=C(N)O)CC1=O; 0.958; 0.964
CCN1CC(C(N)=O)CC1=O: CCN1CC(C(=N)O)CC1=O; 0.509; 0.536
CCN1CC(C(N)=O)CC1=O: CCN1CC(C(=N)O)C=C1O; 1.654; 1.695
CC(=O)c1nc(O)co1: C=C(O)c1nc(O)co1; 0.330; 0.370
CC(=O)c1nc(O)co1: CC(=O)C1=NC(=O)CO1; -0.104; -0.103
CC(=O)c1nc(O)co1: C=C(O)C1=NC(=O)CO1; 0.038; 0.082
NCC1CC(=O)N1: NCC1CC(O)=N1; 0.647; 0.668
NCC1CC(=O)N1: NCC1C=C(O)N1; 1.357; 1.370
N#Cc1cc(Cl)[nH]n1: N#Cc1cc(Cl)n[nH]1; -0.009; -0.010